# Calculated bond lengths and angles (gas phase, atoms numbered as in the SMILES, hydrogens last)

## CN(CN[C@]12CCCC[C@@H]1SCC2)C(=O)c1ccccc1

| bond | length (Å) |
| --- | --- |
| C1-N2 | 1.454 |
| N2-C3 | 1.449 |
| C3-N4 | 1.452 |
| N4-C5 | 1.468 |
| C5-C6 | 1.528 |
| C6-C7 | 1.530 |
| C7-C8 | 1.529 |
| C8-C9 | 1.532 |
| C9-C10 | 1.516 |
| C10-S11 | 1.821 |
| S11-C12 | 1.838 |
| C12-C13 | 1.531 |
| N2-C14 | 1.367 |
| C14=O15 | 1.225 |
| C14-C16 | 1.495 |
| C16:C17 | 1.393 |
| C17:C18 | 1.389 |
| C18:C19 | 1.392 |
| C19:C20 | 1.391 |
| C20:C21 | 1.390 |
| C10-C5 | 1.533 |
| C21:C16 | 1.394 |
| C13-C5 | 1.532 |

| angle | value (degrees) |
| --- | --- |
| C1-N2-C3 | 115.2 |
| C1-N2-C14 | 124.0 |
| C3-N2-C14 | 115.5 |
| N2-C3-N4 | 110.0 |
| C3-N4-C5 | 115.4 |
| N4-C5-C6 | 109.9 |
| N4-C5-C10 | 108.4 |
| N4-C5-C13 | 112.6 |
| C6-C5-C10 | 107.6 |
| C6-C5-C13 | 115.2 |
| C10-C5-C13 | 102.5 |
| C5-C6-C7 | 110.7 |
| C6-C7-C8 | 112.2 |
| C7-C8-C9 | 112.3 |

## CN(CNCCO)[C@H]1CCC[C@@H]1CCO

| bond | length (Å) |
| --- | --- |
| C1-N2 | 1.451 |
| N2-C3 | 1.456 |
| C3-N4 | 1.449 |
| N4-C5 | 1.461 |
| C5-C6 | 1.518 |
| C6-O7 | 1.413 |
| N2-C8 | 1.457 |
| C8-C9 | 1.533 |
| C9-C10 | 1.534 |
| C10-C11 | 1.551 |
| C11-C12 | 1.537 |
| C12-C13 | 1.520 |
| C13-C14 | 1.517 |
| C14-O15 | 1.422 |
| C12-C8 | 1.533 |

| angle | value (degrees) |
| --- | --- |
| C1-N2-C3 | 111.1 |
| C1-N2-C8 | 114.7 |
| C3-N2-C8 | 112.3 |
| N2-C3-N4 | 114.5 |
| C3-N4-C5 | 115.3 |
| N4-C5-C6 | 109.2 |
| C5-C6-O7 | 110.9 |
| N2-C8-C9 | 118.5 |
| N2-C8-C12 | 114.3 |
| C9-C8-C12 | 102.9 |
| C8-C9-C10 | 103.3 |
| C9-C10-C11 | 105.7 |
| C10-C11-C12 | 106.3 |
| C11-C12-C13 | 116.0 |

## CN(CNN)C1CCCC1

| bond | length (Å) |
| --- | --- |
| C1-N2 | 1.455 |
| N2-C3 | 1.464 |
| C3-N4 | 1.444 |
| N4-N5 | 1.427 |
| N2-C6 | 1.461 |
| C6-C7 | 1.530 |
| C7-C8 | 1.524 |
| C8-C9 | 1.529 |
| C9-C10 | 1.543 |
| C10-C6 | 1.547 |

| angle | value (degrees) |
| --- | --- |
| C1-N2-C3 | 109.9 |
| C1-N2-C6 | 111.4 |
| C3-N2-C6 | 110.6 |
| N2-C3-N4 | 114.4 |
| C3-N4-N5 | 113.5 |
| N2-C6-C7 | 113.6 |
| N2-C6-C10 | 112.6 |
| C7-C6-C10 | 104.4 |
| C6-C7-C8 | 103.1 |
| C7-C8-C9 | 102.7 |
| C8-C9-C10 | 104.8 |
| C9-C10-C6 | 106.3 |

## CN(CNN)c1cccnc1

| bond | length (Å) |
| --- | --- |
| C1-N2 | 1.448 |
| N2-C3 | 1.454 |
| C3-N4 | 1.445 |
| N4-N5 | 1.429 |
| N2-C6 | 1.382 |
| C6:C7 | 1.402 |
| C7:C8 | 1.387 |
| C8:C9 | 1.386 |
| C9:N10 | 1.336 |
| N10:C11 | 1.329 |
| C11:C6 | 1.411 |

| angle | value (degrees) |
| --- | --- |
| C1-N2-C3 | 118.2 |
| C1-N2-C6 | 118.2 |
| C3-N2-C6 | 119.4 |
| N2-C3-N4 | 116.8 |
| C3-N4-N5 | 109.7 |
| N2-C6-C7 | 122.0 |
| N2-C6-C11 | 121.8 |
| C7-C6-C11 | 116.2 |
| C6-C7-C8 | 119.3 |
| C7-C8-C9 | 119.6 |
| C8-C9-N10 | 122.3 |
| C9-N10-C11 | 118.2 |
| N10-C11-C6 | 124.4 |

## CN(CNN)c1cnn[nH]1

| bond | length (Å) |
| --- | --- |
| C1-N2 | 1.453 |
| N2-C3 | 1.452 |
| C3-N4 | 1.451 |
| N4-N5 | 1.424 |
| N2-C6 | 1.391 |
| C6:C7 | 1.377 |
| C7:N8 | 1.364 |
| N8:N9 | 1.297 |
| N9:N10 | 1.350 |
| N10:C6 | 1.351 |

| angle | value (degrees) |
| --- | --- |
| C1-N2-C3 | 114.3 |
| C1-N2-C6 | 113.0 |
| C3-N2-C6 | 115.3 |
| N2-C3-N4 | 110.2 |
| C3-N4-N5 | 114.4 |
| N2-C6-C7 | 132.8 |
| N2-C6-N10 | 123.3 |
| C7-C6-N10 | 103.9 |
| C6-C7-N8 | 108.3 |
| C7-N8-N9 | 109.5 |
| N8-N9-N10 | 107.1 |
| N9-N10-C6 | 111.3 |

## CN(CNO)[C@](N)(O[C@@H](Cl)OC(=O)c1nn(C#N)cc1F)B(O)O

| bond | length (Å) |
| --- | --- |
| C1-N2 | 1.456 |
| N2-C3 | 1.459 |
| C3-N4 | 1.450 |
| N4-O5 | 1.443 |
| N2-C6 | 1.430 |
| C6-N7 | 1.420 |
| C6-O8 | 1.528 |
| O8-C9 | 1.350 |
| C9-Cl10 | 1.783 |
| C9-O11 | 1.431 |
| O11-C12 | 1.352 |
| C12=O13 | 1.193 |
| C12-C14 | 1.488 |
| C14:N15 | 1.324 |
| N15:N16 | 1.352 |
| N16-C17 | 1.348 |
| C17#N18 | 1.157 |
| N16:C19 | 1.373 |
| C19:C20 | 1.362 |
| C20-F21 | 1.321 |
| C6-B22 | 1.609 |
| B22-O23 | 1.366 |
| B22-O24 | 1.342 |
| C20:C14 | 1.418 |

| angle | value (degrees) |
| --- | --- |
| C1-N2-C3 | 111.3 |
| C1-N2-C6 | 114.9 |
| C3-N2-C6 | 113.8 |
| N2-C3-N4 | 113.7 |
| C3-N4-O5 | 107.8 |
| N2-C6-N7 | 111.5 |
| N2-C6-O8 | 103.4 |
| N2-C6-B22 | 112.9 |
| N7-C6-O8 | 112.5 |
| N7-C6-B22 | 107.6 |
| O8-C6-B22 | 109.0 |
| C6-O8-C9 | 117.6 |
| O8-C9-Cl10 | 110.3 |
| O8-C9-O11 | 112.3 |